Calculated positions (Å), a relaxed molecule. Atoms in the order of the SMILES, hydrogens last

## COC(=O)CNC(=O)[C@H](N)[C@H]1CO1

25
COC(=O)CNC(=O)[C@H](N)[C@H]1CO1
C -2.314 0.130 4.139
O -1.195 -0.439 3.444
C -0.940 0.116 2.258
O -1.574 1.022 1.779
C 0.243 -0.545 1.602
N 0.490 0.076 0.332
C 1.472 -0.372 -0.470
O 2.218 -1.294 -0.175
C 1.578 0.324 -1.821
N 0.801 1.552 -1.879
C 1.074 -0.661 -2.854
C -0.328 -0.703 -3.259
O 0.674 -0.106 -4.104
H -3.215 0.035 3.540
H -2.131 1.180 4.348
H -2.401 -0.437 5.059
H 0.041 -1.612 1.493
H 1.108 -0.462 2.262
H -0.112 0.818 0.008
H 2.647 0.469 -2.001
H 1.313 2.314 -1.457
H 0.652 1.792 -2.853
H 1.663 -1.566 -2.924
H -0.740 -1.629 -3.637
H -1.025 0.000 -2.824

Angles: C1–O2–C3 115°, O2–C3–O4 124°, O2–C3–C5 111°, O4–C3–C5 125°, C3–C5–N6 109°, C5–N6–C7 121°, N6–C7–O8 124°, N6–C7–C9 115°, O8–C7–C9 121°, C7–C9–N10 113°, C7–C9–C11 107°, N10–C9–C11 110°, C9–C11–C12 122°, C9–C11–O13 116°, C12–C11–O13 60°, C11–C12–O13 59°, C11–O13–C12 61°